**Effects of one substituent (calculated, isolated molecules, 298.15 K, ±3 kJ/mol)**

Bond dissociation enthalpy

substituent: molecule; product; bond dissociation enthalpy (kJ/mol)
- ethynyl: C#CC(C)(C)CC(C)=O; C#C[C](C)C + [CH2]C(C)=O; 291
- phenyl: CC(=O)CC(C)(C)c1ccccc1; [CH2]C(C)=O + C[C](C)c1ccccc1; 291
- carbamoyl: CC(=O)CC(C)(C)C(N)=O; [CH2]C(C)=O + C[C](C)C(N)=O; 319
- tert-butyl: CC(=O)CC(C)(C)C(C)(C)C; [CH2]C(C)=O + C[C](C)C(C)(C)C; 322
- mercapto: CC(=O)CC(C)(C)S; [CH2]C(C)=O + C[C](C)S; 324
- cyclopropyl: CC(=O)CC(C)(C)C1CC1; [CH2]C(C)=O + C[C](C)C1CC1; 329
- methylsulfonyl: CC(=O)CC(C)(C)S(C)(=O)=O; [CH2]C(C)=O + C[C](C)S(C)(=O)=O; 339
- acetoxy: CC(=O)CC(C)(C)OC(C)=O; [CH2]C(C)=O + C[C](C)OC(C)=O; 344

substituent: molecule; product; bond dissociation enthalpy (kJ/mol)
- H: COP(=O)(OC)Oc1cccc(C)c1; COP(=O)(OC)Oc1c[c]cc(C)c1 + [H]; 472
- ethynyl: C#CCc1cccc(OP(=O)(OC)OC)c1; C#CCc1c[c]cc(OP(=O)(OC)OC)c1 + [H]; 472
- methylthio: COP(=O)(OC)Oc1cccc(CSC)c1; COP(=O)(OC)Oc1c[c]cc(CSC)c1 + [H]; 472
- fluoro: COP(=O)(OC)Oc1cccc(CF)c1; COP(=O)(OC)Oc1c[c]cc(CF)c1 + [H]; 472
- mercapto: COP(=O)(OC)Oc1cccc(CS)c1; COP(=O)(OC)Oc1c[c]cc(CS)c1 + [H]; 472
- chloro: COP(=O)(OC)Oc1cccc(CCl)c1; COP(=O)(OC)Oc1c[c]cc(CCl)c1 + [H]; 473
- nitro: COP(=O)(OC)Oc1cccc(C[N+](=O)[O-])c1; COP(=O)(OC)Oc1c[c]cc(C[N+](=O)[O-])c1 + [H]; 474

Loss of hydrogen from the alcohol

substituent: molecule; product; reaction enthalpy (kJ/mol)
- tert-butyl: CC(C)(C)CC(O)C#N; CC(C)(C)CC(=O)C#N + [H][H]; 75
- 4-methylphenyl: Cc1ccc(CC(O)C#N)cc1; Cc1ccc(CC(=O)C#N)cc1 + [H][H]; 87
- phenyl: N#CC(O)Cc1ccccc1; N#CC(=O)Cc1ccccc1 + [H][H]; 87
- 2-furyl: N#CC(O)Cc1ccco1; N#CC(=O)Cc1ccco1 + [H][H]; 89
- dimethylamino: CN(C)CC(O)C#N; CN(C)CC(=O)C#N + [H][H]; 94
- acetoxy: CC(=O)OCC(O)C#N; CC(=O)OCC(=O)C#N + [H][H]; 94
- bromo: N#CC(O)CBr; N#CC(=O)CBr + [H][H]; 95
- trifluoromethoxy: N#CC(O)COC(F)(F)F; N#CC(=O)COC(F)(F)F + [H][H]; 99